## Computed electron affinities of radicals (isolated molecules, 298.15 K, ±2 kJ/mol)

radical             anion                electron affinity (kJ/mol)
CC(C)(C)C=CC[NH]    CC(C)(C)C=CC[NH-]    85
CC(C)(C)C=C[CH]C#N  CC(C)(C)C=C[CH-]C#N  156